**Isomers, calculated (isolated molecules, 298.15 K)**

C7H13F3N2O (±0.2 kcal/mol):

isomer: ΔH relative to the lowest isomer listed (kcal/mol)
NC[C@H]1C[C@@H](OC(F)(F)F)CCN1: 0.0
NC[C@H]1C[C@H](OC(F)(F)F)CCN1: 3.1

C9H9N5 (±0.6 kcal/mol):

c1cc(CNc2cncnc2)ncn1: 0.0
c1ncc(CCc2cncnn2)cn1: 20.7
c1nnc2nnc3c(c2n1)CCCC3: 32.6

C8H8O2 (±0.2 kcal/mol):

O=C/C=C/C=C/C=C/C=O: 0.0
O=C/C=C/C=C\C=C\C=O: 1.9
O=C\C=C/C=C/C=C/C=O: 2.6
O=C\C=C/C=C/C=C\C=O: 5.4